**Reaction enthalpies from bond strengths, calculated (isolated molecules, 298.15 K, bond dissociation enthalpies in kJ/mol, ±2 kJ/mol)**

COC(C)CCC1CC1 + CCl → CC1CC1 + COC(C)CCCl: ΔH -9 kJ/mol
  broken: C-C in COC(C)CCC1CC1 413, C-Cl in CCl 350
  formed: C-C in CC1CC1 412, C-Cl in COC(C)CCCl 360

CC(=O)OC(C)(C)C + BrBr → Br + CC(=O)OC(C)(C)CBr: ΔH -43 kJ/mol
  broken: H-C in CC(=O)OC(C)(C)C 429, Br-Br in BrBr 192
  formed: H-Br in Br 365, C-Br in CC(=O)OC(C)(C)CBr 299